# Conformers, calculated (gas phase, atoms numbered as in the SMILES, hydrogens last, machine-learned potential, ±0.4 kJ/mol)

## [N-]=[N+]=NCC(=O)CC=O

conformer: shape | ΔE (kJ/mol)
- 1: N2-N3-C4-C5 123°; N3-C4-C5-O6 161°; C4-C5-C7-C8 -61°; C5-C7-C8-O9 2° | 0.00
- 2: N2-N3-C4-C5 62°; N3-C4-C5-O6 -10°; C4-C5-C7-C8 73°; C5-C7-C8-O9 -9° | 3.58
- 3: N2-N3-C4-C5 -60°; N3-C4-C5-O6 8°; C4-C5-C7-C8 -116°; C5-C7-C8-O9 126° | 3.77
- 4: N2-N3-C4-C5 79°; N3-C4-C5-O6 -157°; C4-C5-C7-C8 61°; C5-C7-C8-O9 7° | 4.04

## NNc1cn[nH]c1CCO

- 1: H11-N1-N2-C3 89°; N1-N2-C3-C4 104°; N6-C7-C8-C9 128°; C7-C8-C9-O10 72°; C8-C9-O10-H20 -63° | 0.00
- 2: H11-N1-N2-C3 87°; N1-N2-C3-C4 88°; N6-C7-C8-C9 45°; C7-C8-C9-O10 -65°; C8-C9-O10-H20 -179°; hydrogen bond N6-H···O10 2.22 Å | 6.42
- 3: H11-N1-N2-C3 79°; N1-N2-C3-C4 -114°; N6-C7-C8-C9 57°; C7-C8-C9-O10 -66°; C8-C9-O10-H20 174° | 10.85
- 4: H11-N1-N2-C3 -161°; N1-N2-C3-C4 -130°; N6-C7-C8-C9 -111°; C7-C8-C9-O10 61°; C8-C9-O10-H20 -66° | 13.86
- 5: H11-N1-N2-C3 80°; N1-N2-C3-C4 -15°; N6-C7-C8-C9 113°; C7-C8-C9-O10 68°; C8-C9-O10-H20 77°; hydrogen bond N2-H···O10 2.14 Å | 15.19